Heats of reaction, calculated (isolated molecules, 298.15 K, ±1.8 to 4 kJ/mol)

| reaction | type | heat of reaction (kJ/mol) |
| --- | --- | --- |
| O=C(OO)c1ccc(O)cc1 + O[N+](=O)[O-] -> O=C(OO)c1ccc(O)cc1[N+](=O)[O-] + O | nitration of the aromatic ring with nitric acid | -88 |
| O=C(OO)c1ccc(O)cc1 + [H][H] -> O=C(O)c1ccc(O)cc1 + O | reduction of the hydroperoxide with hydrogen | -329 |
| O=C(OO)c1ccc(O)cc1 + C -> Cc1ccc(O)cc1 + O=COO | exchange of groups with methane | 50 |
| O=C(OO)c1ccc(O)cc1 + ClCl -> O=C(OO)c1ccc(O)c(Cl)c1 + Cl | chlorination of the aromatic ring | -125 |
| CC(=O)OC1NC(=O)C1OC(C)=O + ClCl -> CC(=O)OC1NC(=O)C1(Cl)OC(C)=O + Cl | chlorination of a saturated carbon | -111 |
| CC(=O)OC1NC(=O)C1OC(C)=O + ClCl -> CC(=O)OC1NC(=O)C1OC(=O)CCl + Cl | chlorination of a saturated carbon | -94 |
| CC(=O)OC1NC(=O)C1OC(C)=O + C -> CC + CC(=O)OC1C(=O)NC1OC=O | exchange of groups with methane | 44 |
| CC(=O)OC1NC(=O)C1OC(C)=O + C -> CC + CC(=O)OC1NC(=O)C1OC=O | exchange of groups with methane | 45 |
| CC(=O)c1cscc1C(N)=O + O -> CC(O)(O)c1cscc1C(N)=O | hydration of the carbonyl group | -20 |
| CC(=O)c1cscc1C(N)=O + O -> CC(=O)c1cscc1C(=O)O + N | hydrolysis of the C(=O)-N bond | 8 |
| CC(=O)c1cscc1C(N)=O + O[N+](=O)[O-] -> CC(=O)c1c(C(N)=O)csc1[N+](=O)[O-] + O | nitration of the aromatic ring with nitric acid | -90 |
| CC(=O)c1cscc1C(N)=O + ClCl -> NC(=O)c1cscc1C(=O)CCl + Cl | chlorination of a saturated carbon | -98 |
| OCNc1ccccc1 + O[N+](=O)[O-] -> O=[N+]([O-])c1cccc(NCO)c1 + O | nitration of the aromatic ring with nitric acid | -129 |
| OCNc1ccccc1 + ClCl -> OCNc1cccc(Cl)c1 + Cl | chlorination of the aromatic ring | -124 |
| OCNc1ccccc1 + O[N+](=O)[O-] -> O=[N+]([O-])c1ccccc1NCO + O | nitration of the aromatic ring with nitric acid | -135 |
| OCNc1ccccc1 + ClCl -> OCNc1ccccc1Cl + Cl | chlorination of the aromatic ring | -128 |
| NC(=O)CC(=O)CCO + CO -> COC(O)(CCO)CC(N)=O | addition of methanol to the carbonyl group | -38 |
| NC(=O)CC(=O)CCO -> C=CC(=O)CC(N)=O + O | loss of water | 43 |
| NC(=O)CC(=O)CCO + [H][H] -> NC(=O)CC(O)CCO | hydrogenation of the C=O bond | -69 |
| NC(=O)CC(=O)CCO + O -> NC(=O)CC(O)(O)CCO | hydration of the carbonyl group | -29 |
| CN=C(CC#N)C(N)=O + [H][H] -> CNC(CC#N)C(N)=O | hydrogenation of the C=N bond | -94 |
| CN=C(CC#N)C(N)=O + ClCl -> N#CCC(=NCCl)C(N)=O + Cl | chlorination of a saturated carbon | -110 |
| CN=C(CC#N)C(N)=O + O -> CN=C(CC#N)C(=O)O + N | hydrolysis of the C(=O)-N bond | 18 |
| CN=C(CC#N)C(N)=O + C -> CC#N + CN=C(C)C(N)=O | exchange of groups with methane | -4 |
| CCc1cccc(C(=O)NCSC)c1 + ClCl -> CCc1cc(Cl)cc(C(=O)NCSC)c1 + Cl | chlorination of the aromatic ring | -122 |
| CCc1cccc(C(=O)NCSC)c1 + ClCl -> CCc1cc(C(=O)NCSC)ccc1Cl + Cl | chlorination of the aromatic ring | -124 |
| CCc1cccc(C(=O)NCSC)c1 + C -> CC + CSCNC(=O)c1cccc(C)c1 | exchange of groups with methane | 12 |
| CCc1cccc(C(=O)NCSC)c1 + OO -> CCc1cccc(C(=O)NCS(C)=O)c1 + O | oxidation of the sulfur atom with hydrogen peroxide | -223 |
| CN(C)c1ccc2ccc(C(=O)O)cc2n1 + ClCl -> CN(CCl)c1ccc2ccc(C(=O)O)cc2n1 + Cl | chlorination of a saturated carbon | -135 |
| CN(C)c1ccc2ccc(C(=O)O)cc2n1 + ClCl -> CN(C)c1ccc2ccc(C(=O)O)c(Cl)c2n1 + Cl | chlorination of the aromatic ring | -94 |
| CN(C)c1ccc2ccc(C(=O)O)cc2n1 + C -> Cc1ccc2ccc(N(C)C)nc2c1 + O=CO | exchange of groups with methane | 41 |
| CN(C)c1ccc2ccc(C(=O)O)cc2n1 + O[N+](=O)[O-] -> CN(C)c1nc2cc(C(=O)O)ccc2cc1[N+](=O)[O-] + O | nitration of the aromatic ring with nitric acid | -97 |
| [C-]#[N+]CCC#N + ClCl -> [C-]#[N+]CC(Cl)C#N + Cl | chlorination of a saturated carbon | -90 |
| [C-]#[N+]CCC#N + O -> [C-]#[N+]CCC(N)=O | addition of water to the C≡N bond | -83 |
| [C-]#[N+]CCC#N + C -> CCC#N + [C-]#[N+]C | exchange of groups with methane | 3 |
| [C-]#[N+]CCC#N -> N#CCCC#N | rearrangement of the isocyanide to the nitrile | -95 |
| C=CC([SiH3])NC=CCC#N + ClCl -> C=CC([SiH3])NC=CC(Cl)C#N + Cl | chlorination of a saturated carbon | -98 |
| C=CC([SiH3])NC=CCC#N + O -> C=CC([SiH3])NC(O)CCC#N | addition of water to the C=C bond | -51 |
| C=CC([SiH3])NC=CCC#N + C -> C=CC([SiH3])NC=CC + CC#N | exchange of groups with methane | 11 |
| C=CC([SiH3])NC=CCC#N + Cl -> C=CC([SiH3])NCC(Cl)CC#N | addition of hydrogen chloride to the C=C bond | -42 |
| CN(C)c1cnc(S)nc1 + O[N+](=O)[O-] -> CN(C)c1cnc(S)nc1[N+](=O)[O-] + O | nitration of the aromatic ring with nitric acid | -98 |
| CN(C)c1cnc(S)nc1 + ClCl -> CN(CCl)c1cnc(S)nc1 + Cl | chlorination of a saturated carbon | -136 |
| CN(C)c1cnc(S)nc1 + ClCl -> CN(C)c1cnc(S)nc1Cl + Cl | chlorination of the aromatic ring | -123 |